**Enthalpies of isomers, computed (gas phase, 298.15 K)**

C9H14N3OPS (±0.2 kcal/mol)

| isomer | ΔH relative to the lowest isomer listed (kcal/mol) |
| --- | --- |
| C#CC[P@](C)[C@H](NN)Oc1cc(N)cs1 | 0.0 |
| C#CC[P@](C)[C@@H](NN)Oc1cc(N)cs1 | 0.4 |

C4H6ClNO2 (±0.18 kcal/mol)

| isomer | ΔH relative to the lowest isomer listed (kcal/mol) |
| --- | --- |
| O=C(O)C[C@H]1C[N@]1Cl | 0.0 |
| O=C(O)C[C@H]1C[N@@]1Cl | 1.7 |

C8H6N4O4S2 (±0.8 kcal/mol)

| isomer | ΔH relative to the lowest isomer listed (kcal/mol) |
| --- | --- |
| NS(=O)(=O)c1ccc(OC(=O)c2nnsn2)cc1 | 0.0 |
| CS(=O)(=O)c1cc(C(=O)Oc2nccnn2)ns1 | 19.3 |
| N#Cc1nc(C(=O)O[C@]2([N+](=O)[O-])CCNS2)cs1 | 54.4 |

C9H17N3O2S (±0.2 kcal/mol)

| isomer | ΔH relative to the lowest isomer listed (kcal/mol) |
| --- | --- |
| CC(=O)ON[C@H]1C[C@@H]2S[C@H](NN)CC[C@H]12 | 0.0 |
| CC(=O)ON[C@H]1C[C@H]2S[C@@H](NN)CC[C@H]21 | 0.8 |
| CC(=O)ON[C@H]1C[C@H]2S[C@H](NN)CC[C@@H]21 | 1.3 |
| CC(=O)ON[C@H]1C[C@H]2S[C@@H](NN)CC[C@@H]21 | 2.3 |

C5H4ClN (±0.17 kcal/mol)

| isomer | ΔH relative to the lowest isomer listed (kcal/mol) |
| --- | --- |
| C#C/N=C/C=C/Cl | 0.0 |
| C#C/N=C/C=C\Cl | 0.2 |
| C#C/N=C\C=C\Cl | 0.7 |
| C#C/N=C\C=C/Cl | 1.0 |

C15H27N2OP (±0.8 kcal/mol)

| isomer | ΔH relative to the lowest isomer listed (kcal/mol) |
| --- | --- |
| CCO[C@H](C)[P@](C)[C@H]1Cc2c[nH]cc2CC[C@H]1NC | 0.0 |
| CN(C)c1ccoc1N(C)C1(P(C)C)CCCCC1 | 16.4 |

C8H15NS (±0.2 kcal/mol)

| isomer | ΔH relative to the lowest isomer listed (kcal/mol) |
| --- | --- |
| C1CNCS[C@H]2CC[C@@H]2C1 | 0.0 |
| C1CNCS[C@H]2CC[C@H]2C1 | 0.4 |

C12H14O2 (±0.6 kcal/mol)

| isomer | ΔH relative to the lowest isomer listed (kcal/mol) |
| --- | --- |
| C=CC/C=C\OCOc1ccccc1 | 0.0 |
| C=C[C@H](O/C=C\c1ccco1)C(=C)C | 16.1 |